Calculated isomers of C13H15NO3 (isolated molecules, 298.15 K, machine-learned potential, ±0.3 kcal/mol):

isomer	relative enthalpy (kcal/mol)
C=C[C@H](O/C=C/c1ccc(N)cc1)OC(C)=O	1.0
C=C[C@H](O/C=C\c1ccc(N)cc1)OC(C)=O	0.0